Vibrations (calculated, gas phase, harmonic)

N#C/C=C\C=C\Cl, C5H4ClN

Frequencies (harmonic, cm-1): 84, 135, 166, 211, 334, 376, 421, 551, 688, 754, 838, 881, 933, 955, 1000, 1131, 1226, 1267, 1321, 1424, 1610, 1669, 2271, 3178, 3189, 3207, 3218
Zero-point energy: 197.6 kJ/mol
Entropy at 298.15 K (vibrations below 60 cm^-1 counted as 60): 356.7 J/(mol K)
Rotational constants (GHz): 5.760, 0.859, 0.747

CC(=O)OCNC(=O)[C@H](N)C=O, C6H10N2O4

Frequencies (harmonic, cm-1): 30, 45, 58, 69, 84, 122, 149, 185, 250, 266, 308, 335, 335, 415, 495, 505, 598, 617, 699, 713, 730, 761, 831, 856, 888, 945, 996, 1008, 1054, 1074, 1121, 1153, 1172, 1196, 1254, 1278, 1289, 1345, 1377, 1395, 1408, 1444, 1481, 1487, 1490, 1552, 1653, 1752, 1780, 1796, 3017, 3030, 3067, 3112, 3144, 3183, 3188, 3500, 3584, 3615
Zero-point energy: 456.3 kJ/mol
Entropy at 298.15 K (vibrations below 60 cm^-1 counted as 60): 480.4 J/(mol K)
Rotational constants (GHz): 1.438, 0.509, 0.467

C=CC/C=C/NCC=C, C8H13N

Frequencies (harmonic, cm-1): 49, 56, 72, 102, 126, 170, 300, 305, 316, 392, 428, 446, 544, 630, 659, 709, 809, 890, 930, 937, 948, 949, 965, 997, 1019, 1023, 1040, 1091, 1152, 1171, 1223, 1246, 1271, 1303, 1315, 1319, 1336, 1360, 1380, 1455, 1464, 1481, 1508, 1517, 1688, 1698, 1718, 2981, 3020, 3048, 3064, 3139, 3143, 3151, 3161, 3163, 3173, 3233, 3236, 3593
Zero-point energy: 506.1 kJ/mol
Entropy at 298.15 K (vibrations below 60 cm^-1 counted as 60): 428.1 J/(mol K)
Rotational constants (GHz): 5.198, 0.505, 0.484

C=CC/C=C\NCC=C, C8H13N

Frequencies (harmonic, cm-1): 42, 59, 74, 98, 118, 159, 255, 279, 379, 412, 417, 519, 604, 651, 663, 716, 744, 913, 925, 933, 938, 947, 954, 970, 1013, 1022, 1028, 1107, 1146, 1173, 1181, 1244, 1269, 1312, 1314, 1317, 1327, 1360, 1424, 1454, 1463, 1483, 1508, 1509, 1684, 1696, 1708, 2987, 3016, 3058, 3076, 3133, 3143, 3153, 3164, 3169, 3206, 3231, 3238, 3555
Zero-point energy: 506.2 kJ/mol
Entropy at 298.15 K (vibrations below 60 cm^-1 counted as 60): 428.2 J/(mol K)
Rotational constants (GHz): 2.439, 0.870, 0.679

N#CCc1ccc(CF)s1, C7H6FNS

Frequencies (harmonic, cm-1): 23, 54, 75, 120, 231, 248, 326, 350, 382, 424, 554, 565, 648, 691, 709, 766, 822, 893, 929, 942, 993, 1036, 1066, 1173, 1213, 1225, 1263, 1295, 1337, 1388, 1406, 1469, 1513, 1531, 1600, 2300, 3061, 3069, 3111, 3125, 3209, 3223
Zero-point energy: 301.2 kJ/mol
Entropy at 298.15 K (vibrations below 60 cm^-1 counted as 60): 412.7 J/(mol K)
Rotational constants (GHz): 2.923, 0.605, 0.545

CN(C)c1ccc(O)cn1, C7H10N2O

Frequencies (harmonic, cm-1): 66, 97, 152, 177, 222, 254, 287, 374, 383, 391, 433, 498, 521, 537, 652, 717, 759, 829, 847, 908, 966, 982, 1031, 1085, 1130, 1151, 1170, 1194, 1208, 1256, 1296, 1315, 1349, 1393, 1445, 1453, 1480, 1493, 1506, 1511, 1529, 1550, 1632, 1667, 2981, 2994, 3089, 3104, 3136, 3137, 3168, 3202, 3231, 3843
Zero-point energy: 435.3 kJ/mol
Entropy at 298.15 K (vibrations below 60 cm^-1 counted as 60): 402.1 J/(mol K)
Rotational constants (GHz): 3.571, 0.827, 0.680